Reaction enthalpies from bond strengths, calculated (isolated molecules, 298.15 K, bond dissociation enthalpies in kJ/mol, ±3 kJ/mol)

CC(=O)c1cncc(S(C)(=O)=O)c1 + [H][H] -> CS(=O)(=O)c1cccnc1 + CC=O; broken C-C in CC(=O)c1cncc(S(C)(=O)=O)c1 407.5, H-H in [H][H] 435.4; formed C-H in CS(=O)(=O)c1cccnc1 476.1, C-H in CC=O 372.9; ΔH 842.9 - 849.0 = -6.1 kJ/mol

CC(C)(C)c1cncc(-c2ccccc2)c1 + CCl -> CC + CC(C)(Cl)c1cncc(-c2ccccc2)c1; broken C-C in CC(C)(C)c1cncc(-c2ccccc2)c1 318.4, C-Cl in CCl 349.7; formed C-C in CC 376.5, C-Cl in CC(C)(Cl)c1cncc(-c2ccccc2)c1 304.7; ΔH 668.1 - 681.2 = -13.1 kJ/mol

CC(C)(C)c1cncc(C2CC2)c1 + ClCl -> Cl + CC(C)(CCl)c1cncc(C2CC2)c1; broken H-C in CC(C)(C)c1cncc(C2CC2)c1 427.2, Cl-Cl in ClCl 242.0; formed H-Cl in Cl 431.1, C-Cl in CC(C)(CCl)c1cncc(C2CC2)c1 356.7; ΔH 669.2 - 787.8 = -118.6 kJ/mol